## Enthalpies of homolysis of C[Si](C)(C)NC(N)=S (calculated, isolated molecules, 298.15 K, from a machine-learned potential, ±0.02 eV)

bond: radicals formed; enthalpy of homolysis (eV)
N-Si: C[Si](C)C + [NH]C(N)=S; 4.471
C-H: [CH2][Si](C)(C)NC(N)=S + [H]; 4.415
C-N: C[Si](C)(C)[NH] + N[C]=S; 4.383
N-H: C[Si](C)(C)NC([NH])=S + [H]; 4.163
N-H: C[Si](C)(C)[N]C(N)=S + [H]; 4.159
C-N: C[Si](C)(C)N[C]=S + [NH2]; 4.050
C-Si: [CH3] + C[Si](C)NC(N)=S; 4.046